Vibrations, computed (gas phase, harmonic)

**C=NOC(=O)Cc1ccncc1, C8H8N2O2**

Frequencies (harmonic, cm-1): 21, 46, 92, 115, 141, 188, 266, 312, 384, 429, 479, 526, 545, 586, 677, 712, 751, 792, 806, 850, 885, 889, 955, 983, 989, 998, 1005, 1009, 1094, 1106, 1133, 1199, 1230, 1244, 1261, 1302, 1331, 1377, 1426, 1447, 1474, 1532, 1613, 1647, 1674, 1830, 3089, 3130, 3155, 3172, 3175, 3193, 3198, 3259
Zero-point energy: 95.4 kcal/mol
Entropy at 298.15 K (vibrations below 60 cm^-1 counted as 60): 429.8 J/(mol K)
Rotational constants (GHz): 1.532, 0.679, 0.547

**N#CC[C@@H]1O[C@@H]1CCO, C6H9NO2**

Frequencies (harmonic, cm-1): 23, 38, 127, 175, 212, 290, 350, 372, 403, 455, 473, 532, 576, 770, 810, 890, 923, 952, 961, 1015, 1044, 1100, 1106, 1150, 1179, 1232, 1237, 1256, 1299, 1330, 1356, 1392, 1419, 1449, 1472, 1492, 1508, 1525, 2300, 3004, 3056, 3078, 3106, 3111, 3128, 3137, 3149, 3803
Zero-point energy: 92.6 kcal/mol
Entropy at 298.15 K (vibrations below 60 cm^-1 counted as 60): 397.2 J/(mol K)
Rotational constants (GHz): 3.076, 0.908, 0.832

**N/C=C(/O)CC(F)F, C4H7F2NO**

Frequencies (harmonic, cm-1): 54, 77, 151, 220, 256, 292, 354, 377, 422, 474, 559, 568, 604, 702, 833, 880, 903, 1049, 1103, 1132, 1149, 1194, 1218, 1260, 1302, 1339, 1399, 1428, 1452, 1477, 1649, 1755, 3066, 3111, 3129, 3150, 3541, 3649, 3834
Zero-point energy: 73.1 kcal/mol
Entropy at 298.15 K (vibrations below 60 cm^-1 counted as 60): 384.1 J/(mol K)
Rotational constants (GHz): 2.851, 1.419, 1.065

**CSC(=C=O)Cc1ccc(F)cc1, C10H9FOS**

Frequencies (harmonic, cm-1): 34, 42, 50, 93, 130, 142, 165, 202, 251, 322, 352, 386, 420, 425, 490, 535, 550, 594, 644, 672, 714, 740, 773, 831, 850, 862, 918, 956, 974, 975, 988, 1035, 1085, 1113, 1177, 1189, 1232, 1266, 1306, 1321, 1345, 1348, 1376, 1449, 1470, 1479, 1486, 1552, 1644, 1659, 2170, 3039, 3048, 3088, 3143, 3154, 3176, 3187, 3215, 3216
Zero-point energy: 103.0 kcal/mol
Entropy at 298.15 K (vibrations below 60 cm^-1 counted as 60): 473.6 J/(mol K)
Rotational constants (GHz): 1.360, 0.390, 0.361

**CC(=O)Nc1cccc(C(=O)Cc2ncccn2)c1, C14H13N3O2**

Frequencies (harmonic, cm-1): 18, 27, 30, 38, 45, 86, 97, 115, 146, 181, 214, 260, 301, 330, 352, 394, 402, 426, 467, 481, 517, 532, 547, 585, 621, 626, 642, 668, 697, 723, 751, 803, 814, 817, 878, 884, 914, 940, 954, 987, 1005, 1008, 1010, 1011, 1013, 1024, 1057, 1087, 1095, 1110, 1121, 1167, 1194, 1207, 1240, 1261, 1264, 1299, 1323, 1335, 1348, 1354, 1405, 1447, 1462, 1466, 1474, 1479, 1498, 1525, 1575, 1612, 1621, 1637, 1656, 1746, 1762, 3055, 3073, 3130, 3132, 3164, 3178, 3178, 3181, 3190, 3206, 3223, 3256, 3638
Zero-point energy: 157.0 kcal/mol
Entropy at 298.15 K (vibrations below 60 cm^-1 counted as 60): 557.6 J/(mol K)
Rotational constants (GHz): 0.784, 0.181, 0.169